**Electron affinities of radicals (calculated, gas phase, 298.15 K, ±0.5 kcal/mol)**

radical: anion; electron affinity (kcal/mol)
- [C]#Cc1ccnnc1: [C-]#Cc1ccnnc1; 89.7